Computed electron affinities of radicals (isolated molecules, 298.15 K, ±0.02 eV)

radical         anion            electron affinity (eV)
CS[CH]C(=O)OCO  CS[CH-]C(=O)OCO  2.063